# Isomers, calculated (isolated molecules, 298.15 K)

## C15H20O2 (±0.7 kcal/mol)

isomer	ΔH relative to the lowest isomer listed (kcal/mol)
COC(=O)[C@@H]1CC[C@@H](c2ccc(C)cc2)CC1	0.0
COC(=O)[C@H]1CCCC[C@@H]1Cc1ccccc1	1.2
COC(=O)[C@H]1CCC[C@@H](Cc2ccccc2)C1	1.3
CC(C)(C)[C@H]1C(=O)OC[C@@H]1Cc1ccccc1	1.7
Cc1ccc(C(=O)CCC(=O)C(C)(C)C)cc1	6.1
Cc1ccc(/C=C/C(=O)OCC(C)(C)C)cc1	9.5
C[C@H](CC1CC1)OC(=O)CCc1ccccc1	22.1
c1coc(O[C@H]2C[C@H]3CC[C@@H]4CCCC[C@@]432)c1	46.9

## C7H11BO4 (±0.2 kcal/mol)

isomer	ΔH relative to the lowest isomer listed (kcal/mol)
O=C(O)C/C=C(\B(O)O)C1CC1	0.0
O=C(O)C/C=C(/B(O)O)C1CC1	1.6

## C12H10F3N3O3S (±0.3 kcal/mol)

isomer	ΔH relative to the lowest isomer listed (kcal/mol)
C#CN(/C=N/O[C@H](C)C(F)(F)F)C(=O)c1cnc(OC=C)s1	0.0
C#CN(/C=N\O[C@H](C)C(F)(F)F)C(=O)c1cnc(OC=C)s1	2.2

## C11H15ClN4O4S2 (±0.3 kcal/mol)

isomer	ΔH relative to the lowest isomer listed (kcal/mol)
CCNS(=O)(=O)[C@]1(Cl)CC[C@@H]2c3snnc3CC[C@@]21[N+](=O)[O-]	0.0
CCNS(=O)(=O)[C@]1(Cl)CC[C@H]2c3snnc3CC[C@]21[N+](=O)[O-]	0.5
CCNS(=O)(=O)[C@]1(Cl)CC[C@H]2c3snnc3CC[C@@]21[N+](=O)[O-]	5.8
CCNS(=O)(=O)[C@]1(Cl)CC[C@@H]2c3snnc3CC[C@]21[N+](=O)[O-]	6.1